**Electron affinities of radicals, computed (isolated molecules, 298.15 K, machine-learned potential, ±0.5 kcal/mol)**

radical	anion	electron affinity (kcal/mol)
[O]C(=O)N1CCN(Cl)CC1	O=C([O-])N1CCN(Cl)CC1	84.1